# Conformers, computed (gas phase, atoms numbered as in the SMILES, hydrogens last, machine-learned potential, ±0.4 kJ/mol)

## C=C[C@H]1C[C@H](C[C@@H]2CCCS2)C[C@H]1CO[C@H]1CS1

{"conformer": "1", "shape": "C1-C2-C3-C4 131°; C4-C5-C6-C7 162°; C5-C6-C7-C8 -173°; C12-C13-C14-O15 -178°; C13-C14-O15-C16 -175°", "relative_energy_kj_per_mol": 0.0}
{"conformer": "2", "shape": "C1-C2-C3-C4 6°; C4-C5-C6-C7 -180°; C5-C6-C7-C8 -65°; C12-C13-C14-O15 -166°; C13-C14-O15-C16 -169°", "relative_energy_kj_per_mol": 3.9}
{"conformer": "3", "shape": "C1-C2-C3-C4 125°; C4-C5-C6-C7 -174°; C5-C6-C7-C8 -59°; C12-C13-C14-O15 -63°; C13-C14-O15-C16 -178°", "relative_energy_kj_per_mol": 3.9}
{"conformer": "4", "shape": "C1-C2-C3-C4 4°; C4-C5-C6-C7 144°; C5-C6-C7-C8 50°; C12-C13-C14-O15 -59°; C13-C14-O15-C16 166°", "relative_energy_kj_per_mol": 6.0}
{"conformer": "5", "shape": "C1-C2-C3-C4 -2°; C4-C5-C6-C7 172°; C5-C6-C7-C8 -69°; C12-C13-C14-O15 48°; C13-C14-O15-C16 174°", "relative_energy_kj_per_mol": 6.7}

## C=C[C@H]1C[C@H](C[C@@H]2CCCS2)C[C@H]1CO[C@@H]1CS1

{"conformer": "1", "shape": "C1-C2-C3-C4 134°; C4-C5-C6-C7 59°; C5-C6-C7-C8 179°; C12-C13-C14-O15 -178°; C13-C14-O15-C16 179°", "relative_energy_kj_per_mol": 0.0}
{"conformer": "2", "shape": "C1-C2-C3-C4 126°; C4-C5-C6-C7 67°; C5-C6-C7-C8 -179°; C12-C13-C14-O15 61°; C13-C14-O15-C16 -175°", "relative_energy_kj_per_mol": 0.5}
{"conformer": "3", "shape": "C1-C2-C3-C4 118°; C4-C5-C6-C7 67°; C5-C6-C7-C8 180°; C12-C13-C14-O15 -167°; C13-C14-O15-C16 -174°", "relative_energy_kj_per_mol": 4.4}
{"conformer": "4", "shape": "C1-C2-C3-C4 124°; C4-C5-C6-C7 -179°; C5-C6-C7-C8 -64°; C12-C13-C14-O15 -60°; C13-C14-O15-C16 178°", "relative_energy_kj_per_mol": 4.7}
{"conformer": "5", "shape": "C1-C2-C3-C4 126°; C4-C5-C6-C7 69°; C5-C6-C7-C8 -178°; C12-C13-C14-O15 177°; C13-C14-O15-C16 58°", "relative_energy_kj_per_mol": 6.7}

## C=C[C@H]1C[C@H](CCCn2cccc2)[C@H](S(N)(=O)=O)CC[C@H]1Br

{"conformer": "1", "shape": "C1-C2-C3-C4 110°; C4-C5-C6-C7 168°; C5-C6-C7-C8 174°; C6-C7-C8-N9 -70°; C7-C8-N9-C10 89°", "relative_energy_kj_per_mol": 0.0}
{"conformer": "2", "shape": "C1-C2-C3-C4 3°; C4-C5-C6-C7 51°; C5-C6-C7-C8 176°; C6-C7-C8-N9 -47°; C7-C8-N9-C10 -64°", "relative_energy_kj_per_mol": 13.5}
{"conformer": "3", "shape": "C1-C2-C3-C4 112°; C4-C5-C6-C7 178°; C5-C6-C7-C8 -56°; C6-C7-C8-N9 -177°; C7-C8-N9-C10 78°", "relative_energy_kj_per_mol": 14.3}
{"conformer": "4", "shape": "C1-C2-C3-C4 5°; C4-C5-C6-C7 175°; C5-C6-C7-C8 -171°; C6-C7-C8-N9 61°; C7-C8-N9-C10 -102°", "relative_energy_kj_per_mol": 16.1}
{"conformer": "5", "shape": "C1-C2-C3-C4 112°; C4-C5-C6-C7 57°; C5-C6-C7-C8 58°; C6-C7-C8-N9 178°; C7-C8-N9-C10 -75°", "relative_energy_kj_per_mol": 18.1}

## C=C[C@H]1C[C@H](CCCn2cccc2)[C@H](S(N)(=O)=O)CC[C@@H]1Br

{"conformer": "1", "shape": "C1-C2-C3-C4 104°; C4-C5-C6-C7 77°; C5-C6-C7-C8 158°; C6-C7-C8-N9 -60°; C7-C8-N9-C10 -60°", "relative_energy_kj_per_mol": 0.0}
{"conformer": "2", "shape": "C1-C2-C3-C4 104°; C4-C5-C6-C7 57°; C5-C6-C7-C8 50°; C6-C7-C8-N9 49°; C7-C8-N9-C10 -137°", "relative_energy_kj_per_mol": 2.5}
{"conformer": "3", "shape": "C1-C2-C3-C4 -145°; C4-C5-C6-C7 58°; C5-C6-C7-C8 174°; C6-C7-C8-N9 -177°; C7-C8-N9-C10 -78°", "relative_energy_kj_per_mol": 10.3}
{"conformer": "4", "shape": "C1-C2-C3-C4 -1°; C4-C5-C6-C7 175°; C5-C6-C7-C8 -59°; C6-C7-C8-N9 82°; C7-C8-N9-C10 -117°", "relative_energy_kj_per_mol": 11.0}
{"conformer": "5", "shape": "C1-C2-C3-C4 14°; C4-C5-C6-C7 60°; C5-C6-C7-C8 -174°; C6-C7-C8-N9 59°; C7-C8-N9-C10 64°", "relative_energy_kj_per_mol": 11.2}

## C=C[C@H]1C[C@H](CCCn2cccc2)[C@@H](S(N)(=O)=O)CC[C@H]1Br

{"conformer": "1", "shape": "C1-C2-C3-C4 99°; C4-C5-C6-C7 62°; C5-C6-C7-C8 49°; C6-C7-C8-N9 54°; C7-C8-N9-C10 -129°", "relative_energy_kj_per_mol": 0.0}
{"conformer": "2", "shape": "C1-C2-C3-C4 121°; C4-C5-C6-C7 54°; C5-C6-C7-C8 178°; C6-C7-C8-N9 -56°; C7-C8-N9-C10 -66°", "relative_energy_kj_per_mol": 18.4}
{"conformer": "3", "shape": "C1-C2-C3-C4 119°; C4-C5-C6-C7 52°; C5-C6-C7-C8 59°; C6-C7-C8-N9 177°; C7-C8-N9-C10 -89°", "relative_energy_kj_per_mol": 18.9}
{"conformer": "4", "shape": "C1-C2-C3-C4 101°; C4-C5-C6-C7 57°; C5-C6-C7-C8 51°; C6-C7-C8-N9 55°; C7-C8-N9-C10 -123°", "relative_energy_kj_per_mol": 25.4}
{"conformer": "5", "shape": "C1-C2-C3-C4 -4°; C4-C5-C6-C7 48°; C5-C6-C7-C8 60°; C6-C7-C8-N9 179°; C7-C8-N9-C10 -98°", "relative_energy_kj_per_mol": 26.8}

## C=C[C@H]1C[C@H](CCO)SC[C@H]1[C@H](O)[C@H](CC#N)CC1CC1

{"conformer": "1", "shape": "C1-C2-C3-C4 107°; C4-C5-C6-C7 70°; C5-C6-C7-O8 -76°; C6-C7-O8-H33 -177°; C10-C11-C12-O13 -60°; C2 on C3 axial; C6 on C5 equatorial; C12 on C11 equatorial", "relative_energy_kj_per_mol": 0.0}
{"conformer": "2", "shape": "C1-C2-C3-C4 125°; C4-C5-C6-C7 175°; C5-C6-C7-O8 -174°; C6-C7-O8-H33 -174°; C10-C11-C12-O13 31°; C2 on C3 axial; C6 on C5 equatorial; C12 on C11 equatorial", "relative_energy_kj_per_mol": 7.4}
{"conformer": "3", "shape": "C1-C2-C3-C4 125°; C4-C5-C6-C7 165°; C5-C6-C7-O8 -60°; C6-C7-O8-H33 -70°; C10-C11-C12-O13 77°; C2 on C3 equatorial; C6 on C5 axial; C12 on C11 axial", "relative_energy_kj_per_mol": 7.4}
{"conformer": "4", "shape": "C1-C2-C3-C4 143°; C4-C5-C6-C7 167°; C5-C6-C7-O8 -63°; C6-C7-O8-H33 170°; C10-C11-C12-O13 -54°; C2 on C3 equatorial; C6 on C5 axial; C12 on C11 axial", "relative_energy_kj_per_mol": 10.0}
{"conformer": "5", "shape": "C1-C2-C3-C4 129°; C4-C5-C6-C7 163°; C5-C6-C7-O8 -62°; C6-C7-O8-H33 -69°; C10-C11-C12-O13 14°; C2 on C3 equatorial; C6 on C5 axial; C12 on C11 axial", "relative_energy_kj_per_mol": 11.6}